**Conformers of O=C(OCCl)[C@H](O)Cl, calculated (gas phase, atoms numbered as in the SMILES, hydrogens last, machine-learned potential, ±0.4 kJ/mol)**

conformer: shape | relative energy (kJ/mol)
1: O1-C2-O3-C4 1°; C2-O3-C4-Cl5 -85°; O1-C2-C6-O7 21°; C2-C6-O7-H12 -31°; hydrogen bond O7-H···O1 2.19 Å | 0.0
2: O1-C2-O3-C4 6°; C2-O3-C4-Cl5 83°; O1-C2-C6-O7 22°; C2-C6-O7-H12 -32°; hydrogen bond O7-H···O1 2.21 Å | 0.7
3: O1-C2-O3-C4 3°; C2-O3-C4-Cl5 -178°; O1-C2-C6-O7 22°; C2-C6-O7-H12 -32°; hydrogen bond O7-H···O1 2.20 Å | 6.8
4: O1-C2-O3-C4 2°; C2-O3-C4-Cl5 87°; O1-C2-C6-O7 -138°; C2-C6-O7-H12 -48° | 7.6
5: O1-C2-O3-C4 -2°; C2-O3-C4-Cl5 176°; O1-C2-C6-O7 -144°; C2-C6-O7-H12 -47° | 13.5